Calculated enthalpies of isomers of C13H7F3N4O2 (isolated molecules, 298.15 K, machine-learned potential, ±0.014 eV)

isomer	ΔH relative to the lowest isomer listed (eV)
FC(F)(F)Oc1cc(/C=N/c2cnno2)c2cccnc2c1	0.000
FC(F)(F)Oc1cc(/C=N\c2cnno2)c2cccnc2c1	0.270